Enthalpies of isomers, computed (isolated molecules, 298.15 K, ±1.1 kJ/mol)

**C9H8FNO2S**

| isomer | relative enthalpy (kJ/mol) |
| --- | --- |
| O=C(Cc1ccc(F)cc1)O/N=C/S | 10.8 |
| O=C(Cc1ccc(F)cc1)O/N=C\S | 0.0 |

**C12H14O**

| isomer | relative enthalpy (kJ/mol) |
| --- | --- |
| C=CC/C=C\c1ccc(OC)cc1 | 5.0 |
| C=CC/C=C/c1ccc(OC)cc1 | 0.0 |

**C10H15NO4S**

| isomer | relative enthalpy (kJ/mol) |
| --- | --- |
| O=C([C@H]1CC[C@](O)(C(=O)O)C1)[C@@H]1CNCS1 | 4.3 |
| O=C([C@H]1CC[C@@](O)(C(=O)O)C1)[C@H]1CNCS1 | 2.0 |
| O=C([C@H]1CC[C@](O)(C(=O)O)C1)[C@H]1CNCS1 | 0.6 |
| O=C([C@H]1CC[C@@](O)(C(=O)O)C1)[C@@H]1CNCS1 | 0.0 |

**C12H23N3O2S**

| isomer | relative enthalpy (kJ/mol) |
| --- | --- |
| CN([C@H]1CCCO1)[C@H]1NCCC[C@H]1SCC(N)=O | 14.3 |
| CN([C@H]1CCCO1)[C@@H]1NCCC[C@H]1SCC(N)=O | 9.3 |
| CN([C@H]1CCCO1)[C@@H]1NCCC[C@@H]1SCC(N)=O | 7.9 |
| CN([C@H]1CCCO1)[C@H]1NCCC[C@@H]1SCC(N)=O | 0.0 |

**C8H11NO4**

| isomer | relative enthalpy (kJ/mol) |
| --- | --- |
| C=CO[C@H](/C=C\C(=O)OC)C(N)=O | 5.1 |
| C=CO[C@H](/C=C/C(=O)OC)C(N)=O | 0.0 |

**C14H29N5S2**

| isomer | relative enthalpy (kJ/mol) |
| --- | --- |
| CN[C@H]1C[N@]1CN[C@@H]1C[C@@H](N)[C@@H](N(C)C)SC[C@H]2SC[C@@H]12 | 39.0 |
| CN[C@H]1C[N@]1CN[C@H]1C[C@H](N)[C@H](N(C)C)SC[C@H]2SC[C@@H]21 | 18.0 |
| CN[C@H]1C[N@]1CN[C@@H]1C[C@H](N)[C@@H](N(C)C)SC[C@@H]2SC[C@@H]12 | 0.8 |
| CN[C@H]1C[N@]1CN[C@H]1C[C@@H](N)[C@H](N(C)C)SC[C@H]2SC[C@@H]21 | 0.0 |

**C7H13BO2**

| isomer | relative enthalpy (kJ/mol) |
| --- | --- |
| OB(O)[C@@H]1[C@H]2CCCC[C@H]21 | 3.7 |
| OB(O)[C@H]1CC[C@H]2CC[C@H]21 | 3.2 |
| OB(O)[C@]12CCC[C@H]1CC2 | 0.0 |

**C9H13NO6**

| isomer | relative enthalpy (kJ/mol) |
| --- | --- |
| COC(=O)[C@]1(C(=O)O)OCC[C@H]2CNO[C@@H]21 | 26.3 |
| COC(=O)[C@]1(C(=O)O)OCC[C@@H]2CNO[C@H]21 | 18.1 |
| COC(=O)[C@]1(C(=O)O)OCC[C@@H]2CNO[C@@H]21 | 2.6 |
| COC(=O)[C@]1(C(=O)O)OCC[C@H]2CNO[C@H]21 | 0.0 |